Enthalpies of isomers (computed, gas phase, 298.15 K, machine-learned potential, ±0.2 kcal/mol)

**C9H15N3OS**

isomer	enthalpy above the lowest of these (kcal/mol)
CCO[C@]1(NN)S[C@H]2CCC[C@]21C#N	1.1
CCO[C@]1(NN)S[C@@H]2CCC[C@]21C#N	23.4
CCO[C@]1(NN)S[C@H]2CCC[C@@]21C#N	21.1
CCO[C@]1(NN)S[C@@H]2CCC[C@@]21C#N	0.0

**C6H7FN2O3**

isomer	enthalpy above the lowest of these (kcal/mol)
CC(=O)N[C@H]1C(=O)NC(=O)[C@@H]1F	0.0
CC(=O)N[C@H]1C(=O)NC(=O)[C@H]1F	1.9

**C11H12O**

isomer	enthalpy above the lowest of these (kcal/mol)
C=C(C)/C=C/C(=C)c1ccco1	0.0
C=C(C)/C=C\C(=C)c1ccco1	4.5

**C9H15N5O3S**

isomer	enthalpy above the lowest of these (kcal/mol)
O=S(=O)(c1nnno1)[C@H]1CCN[C@H]2NCC[C@H]2C1	0.0
O=S(=O)(c1nnno1)[C@H]1CCN[C@H]2NCC[C@@H]2C1	2.7
O=S(=O)(c1nnno1)[C@H]1CCN[C@@H]2NCC[C@@H]2C1	1.5
O=S(=O)(c1nnno1)[C@H]1CCN[C@@H]2NCC[C@H]2C1	3.6